Reaction enthalpies from bond strengths (computed, gas phase, 298.15 K, bond dissociation enthalpies in kcal/mol, ±0.5 kcal/mol)

OC=CC1CCC1 + C (methane) → CC=CC1CCC1 + O (water); broken C-O in OC=CC1CCC1 109.1, C-H in C (methane) 104.7; formed C-C in CC=CC1CCC1 101.6, O-H in O (water) 118.6; ΔH 213.8 - 220.2 = -6.4 kcal/mol

O=C(O)CC[SiH3] + CCl (chloromethane) → CCC(=O)O (propionic acid) + [SiH3]CCl; broken C-C in O=C(O)CC[SiH3] 83.1, C-Cl in CCl (chloromethane) 83.6; formed C-C in CCC(=O)O (propionic acid) 86.7, C-Cl in [SiH3]CCl 80.0; ΔH 166.7 - 166.7 = 0.0 kcal/mol